## Electron affinities of radicals (calculated, gas phase, 298.15 K, machine-learned potential, ±0.5 kcal/mol)

{"radical": "[NH]Nc1noc(O)n1", "anion": "[NH-]Nc1noc(O)n1", "electron_affinity_kcal_per_mol": 19.0}
{"radical": "N[N]c1noc(O)n1", "anion": "N[N-]c1noc(O)n1", "electron_affinity_kcal_per_mol": 37.0}
{"radical": "NNc1noc([O])n1", "anion": "NNc1noc([O-])n1", "electron_affinity_kcal_per_mol": 73.6}
{"radical": "[NH]Nc1nonc1N", "anion": "[NH-]Nc1nonc1N", "electron_affinity_kcal_per_mol": 30.5}
{"radical": "N[N]c1nonc1N", "anion": "N[N-]c1nonc1N", "electron_affinity_kcal_per_mol": 37.5}
{"radical": "[NH]c1nonc1NN", "anion": "[NH-]c1nonc1NN", "electron_affinity_kcal_per_mol": 54.6}